Conformers (computed, gas phase, atoms numbered as in the SMILES, hydrogens last, ±0.004 eV):

CN[C@H]1SCC[C@@H]2CNCOC[C@@H]21:

| conformer | shape | energy above the lowest (eV) |
| --- | --- | --- |
| 1 | C1-N2-C3-S4 72°; N2 on C3 equatorial; C8 on C7 axial; C12 on C13 equatorial | 0.000 |
| 2 | C1-N2-C3-S4 -75°; N2 on C3 equatorial; C8 on C7 axial; C12 on C13 equatorial | 0.106 |
| 3 | C1-N2-C3-S4 -59° | 0.171 |
| 4 | C1-N2-C3-S4 61° | 0.202 |
| 5 | C1-N2-C3-S4 70° | 0.219 |

C=C[C@H](O/C=C/CN)c1ccc(C(F)(F)F)cc1:

| conformer | shape | energy above the lowest (eV) |
| --- | --- | --- |
| 1 | C1-C2-C3-O4 -1°; C2-C3-O4-C5 166°; C3-O4-C5-C6 -1°; C5-C6-C7-N8 -122°; C6-C7-N8-H27 -179° | 0.000 |
| 2 | C1-C2-C3-O4 -126°; C2-C3-O4-C5 167°; C3-O4-C5-C6 1°; C5-C6-C7-N8 -122°; C6-C7-N8-H27 -178° | 0.003 |
| 3 | C1-C2-C3-O4 -124°; C2-C3-O4-C5 166°; C3-O4-C5-C6 3°; C5-C6-C7-N8 -10°; C6-C7-N8-H27 -69° | 0.041 |
| 4 | C1-C2-C3-O4 0°; C2-C3-O4-C5 172°; C3-O4-C5-C6 161°; C5-C6-C7-N8 -114°; C6-C7-N8-H27 -64° | 0.063 |
| 5 | C1-C2-C3-O4 -124°; C2-C3-O4-C5 67°; C3-O4-C5-C6 -171°; C5-C6-C7-N8 -121°; C6-C7-N8-H27 -177° | 0.067 |

C=C[C@H](O/C=C\CN)c1ccc(C(F)(F)F)cc1:

| conformer | shape | energy above the lowest (eV) |
| --- | --- | --- |
| 1 | C1-C2-C3-O4 0°; C2-C3-O4-C5 168°; C3-O4-C5-C6 130°; C5-C6-C7-N8 -112°; C6-C7-N8-H27 55° | 0.000 |
| 2 | C1-C2-C3-O4 -125°; C2-C3-O4-C5 167°; C3-O4-C5-C6 142°; C5-C6-C7-N8 -113°; C6-C7-N8-H27 49° | 0.016 |
| 3 | C1-C2-C3-O4 132°; C2-C3-O4-C5 168°; C3-O4-C5-C6 162°; C5-C6-C7-N8 107°; C6-C7-N8-H27 -56° | 0.019 |
| 4 | C1-C2-C3-O4 1°; C2-C3-O4-C5 171°; C3-O4-C5-C6 -178°; C5-C6-C7-N8 124°; C6-C7-N8-H27 -65° | 0.028 |
| 5 | C1-C2-C3-O4 -123°; C2-C3-O4-C5 171°; C3-O4-C5-C6 -179°; C5-C6-C7-N8 -112°; C6-C7-N8-H27 56° | 0.037 |

NS(=O)(=O)[C@H]1CCC[C@]2([C@@H](O)CO)C[C@H]12:

| conformer | shape | energy above the lowest (eV) |
| --- | --- | --- |
| 1 | H16-N1-S2-O3 6°; N1-S2-C5-C6 51°; C8-C9-C10-O11 73°; C9-C10-O11-H26 40°; C9-C10-C12-O13 -175°; hydrogen bond O13-H···O11 2.17 Å | 0.000 |
| 2 | H16-N1-S2-O3 133°; N1-S2-C5-C6 54°; C8-C9-C10-O11 -52°; C9-C10-O11-H26 -178°; C9-C10-C12-O13 76°; hydrogen bond O13-H···O4 2.00 Å | 0.004 |
| 3 | H16-N1-S2-O3 0°; N1-S2-C5-C6 55°; C8-C9-C10-O11 -43°; C9-C10-O11-H26 84°; C9-C10-C12-O13 -60°; hydrogen bond O13-H···O3 2.04 Å | 0.009 |
| 4 | H16-N1-S2-O3 -122°; N1-S2-C5-C6 168°; C8-C9-C10-O11 -56°; C9-C10-O11-H26 166°; C9-C10-C12-O13 -177°; hydrogen bond O11-H···O13 2.19 Å | 0.010 |
| 5 | H16-N1-S2-O3 124°; N1-S2-C5-C6 -66°; C8-C9-C10-O11 -55°; C9-C10-O11-H26 170°; C9-C10-C12-O13 180°; hydrogen bond O11-H···O13 2.23 Å | 0.041 |